Bond dissociation enthalpy by substituent (calculated, gas phase, 298.15 K, machine-learned potential, ±0.6 kcal/mol):

substituent	molecule	product	bond dissociation enthalpy (kcal/mol)
formyl	NC(C=O)C(=O)NCCc1ccccc1	N[CH]C=O + O=[C]NCCc1ccccc1	66.9
ethynyl	C#CC(N)C(=O)NCCc1ccccc1	C#C[CH]N + O=[C]NCCc1ccccc1	70.2
cyano	N#CC(N)C(=O)NCCc1ccccc1	N#C[CH]N + O=[C]NCCc1ccccc1	70.3
mercapto	NC(S)C(=O)NCCc1ccccc1	N[CH]S + O=[C]NCCc1ccccc1	80.4
cyclopropyl	NC(C(=O)NCCc1ccccc1)C1CC1	N[CH]C1CC1 + O=[C]NCCc1ccccc1	82.9
isopropyl	CC(C)C(N)C(=O)NCCc1ccccc1	CC(C)[CH]N + O=[C]NCCc1ccccc1	83.0
aminomethyl	NCC(N)C(=O)NCCc1ccccc1	N[CH]CN + O=[C]NCCc1ccccc1	83.3
dimethylamino	CN(C)C(N)C(=O)NCCc1ccccc1	CN(C)[CH]N + O=[C]NCCc1ccccc1	83.8
amino	NC(N)C(=O)NCCc1ccccc1	N[CH]N + O=[C]NCCc1ccccc1	84.3
bromo	NC(Br)C(=O)NCCc1ccccc1	N[CH]Br + O=[C]NCCc1ccccc1	86.0
acetamido	CC(=O)NC(N)C(=O)NCCc1ccccc1	CC(=O)N[CH]N + O=[C]NCCc1ccccc1	86.2
hydroxy	NC(O)C(=O)NCCc1ccccc1	N[CH]O + O=[C]NCCc1ccccc1	87.7

substituent	molecule	product	bond dissociation enthalpy (kcal/mol)
H	CC(N)(C#N)Oc1ccccc1	CC([NH])(C#N)Oc1ccccc1 + [H]	104.6
amino	N#CC(N)(CN)Oc1ccccc1	N#CC([NH])(CN)Oc1ccccc1 + [H]	104.8
2-thienyl	N#CC(N)(Cc1cccs1)Oc1ccccc1	N#CC([NH])(Cc1cccs1)Oc1ccccc1 + [H]	105.8
fluoro	N#CC(N)(CF)Oc1ccccc1	N#CC([NH])(CF)Oc1ccccc1 + [H]	105.9
acetoxy	CC(=O)OCC(N)(C#N)Oc1ccccc1	CC(=O)OCC([NH])(C#N)Oc1ccccc1 + [H]	106.2
chloro	N#CC(N)(CCl)Oc1ccccc1	N#CC([NH])(CCl)Oc1ccccc1 + [H]	106.3

substituent	molecule	product	bond dissociation enthalpy (kcal/mol)
tert-butyl	CC(C)(C)c1cccc(NCS)c1	CC(C)(C)c1cccc([N]CS)c1 + [H]	89.2
amino	Nc1cccc(NCS)c1	Nc1cccc([N]CS)c1 + [H]	89.5
ethyl	CCc1cccc(NCS)c1	CCc1cccc([N]CS)c1 + [H]	89.5
acetamido	CC(=O)Nc1cccc(NCS)c1	CC(=O)Nc1cccc([N]CS)c1 + [H]	90.2
benzyl	SCNc1cccc(Cc2ccccc2)c1	SC[N]c1cccc(Cc2ccccc2)c1 + [H]	90.2
vinyl	C=Cc1cccc(NCS)c1	C=Cc1cccc([N]CS)c1 + [H]	90.3
fluoro	Fc1cccc(NCS)c1	Fc1cccc([N]CS)c1 + [H]	90.3
carboxy	O=C(O)c1cccc(NCS)c1	O=C(O)c1cccc([N]CS)c1 + [H]	90.7
acetoxy	CC(=O)Oc1cccc(NCS)c1	CC(=O)Oc1cccc([N]CS)c1 + [H]	90.8
methylthio	CSc1cccc(NCS)c1	CSc1cccc([N]CS)c1 + [H]	90.8
acetyl	CC(=O)c1cccc(NCS)c1	CC(=O)c1cccc([N]CS)c1 + [H]	90.9
methylsulfonyl	CS(=O)(=O)c1cccc(NCS)c1	CS(=O)(=O)c1cccc([N]CS)c1 + [H]	91.5